## Calculated electron affinities of radicals (isolated molecules, 298.15 K, machine-learned potential, ±2 kJ/mol)

{"radical": "CC(=O)[CH]C=Cc1cccc(O)c1", "anion": "CC(=O)[CH-]C=Cc1cccc(O)c1", "electron_affinity_kj_per_mol": 200}
{"radical": "[CH2]C(=O)CC=Cc1cccc(O)c1", "anion": "[CH2-]C(=O)CC=Cc1cccc(O)c1", "electron_affinity_kj_per_mol": 226}
{"radical": "CC(=O)[CH]C=Cc1cccc(S(C)(=O)=O)c1", "anion": "CC(=O)[CH-]C=Cc1cccc(S(C)(=O)=O)c1", "electron_affinity_kj_per_mol": 230}
{"radical": "[CH2]C(=O)CC=Cc1cccc(S(C)(=O)=O)c1", "anion": "[CH2-]C(=O)CC=Cc1cccc(S(C)(=O)=O)c1", "electron_affinity_kj_per_mol": 240}
{"radical": "CC(=O)CC=Cc1cccc([O])c1", "anion": "CC(=O)CC=Cc1cccc([O-])c1", "electron_affinity_kj_per_mol": 241}
{"radical": "[CH2]S(=O)(=O)c1cccc(C=CCC(C)=O)c1", "anion": "[CH2-]S(=O)(=O)c1cccc(C=CCC(C)=O)c1", "electron_affinity_kj_per_mol": 248}